Conformers (calculated, gas phase, atoms numbered as in the SMILES, hydrogens last, ±0.004 eV):

CC(C)[C@@H]1CC[C@@H]1c1ccc([N+](=O)[O-])cc1

{"conformer": "1", "shape": "C1-C2-C4-C5 177°; C6-C7-C8-C9 150°; C10-C11-N12-O13 0°", "relative_energy_ev": 0.000}
{"conformer": "2", "shape": "C1-C2-C4-C5 -76°; C6-C7-C8-C9 18°; C10-C11-N12-O13 2°", "relative_energy_ev": 0.059}
{"conformer": "3", "shape": "C1-C2-C4-C5 -86°; C6-C7-C8-C9 171°; C10-C11-N12-O13 0°", "relative_energy_ev": 0.115}
{"conformer": "4", "shape": "C1-C2-C4-C5 178°; C6-C7-C8-C9 -22°; C10-C11-N12-O13 -1°", "relative_energy_ev": 0.133}
{"conformer": "5", "shape": "C1-C2-C4-C5 52°; C6-C7-C8-C9 -1°; C10-C11-N12-O13 0°", "relative_energy_ev": 0.140}

CC(C)[C@@H]1CC[C@H]1c1ccc([N+](=O)[O-])cc1

{"conformer": "1", "shape": "C1-C2-C4-C5 171°; C6-C7-C8-C9 -128°; C10-C11-N12-O13 179°", "relative_energy_ev": 0.000}
{"conformer": "2", "shape": "C1-C2-C4-C5 171°; C6-C7-C8-C9 106°; C10-C11-N12-O13 -179°", "relative_energy_ev": 0.037}
{"conformer": "3", "shape": "C1-C2-C4-C5 57°; C6-C7-C8-C9 53°; C10-C11-N12-O13 179°", "relative_energy_ev": 0.065}
{"conformer": "4", "shape": "C1-C2-C4-C5 -65°; C6-C7-C8-C9 130°; C10-C11-N12-O13 -179°", "relative_energy_ev": 0.089}